Reaction thermochemistry (calculated, isolated molecules, 298.15 K, from a machine-learned potential, ±0.03 eV)

| reaction | heat of reaction (eV) | Gibbs energy of reaction (eV) |
| --- | --- | --- |
| CSc1ccnc(Cl)c1 + ClCl → CSc1ccnc(Cl)c1Cl + Cl | -1.003 | -0.985 |
| CSc1ccnc(Cl)c1 + ClCl → CSc1cc(Cl)nc(Cl)c1 + Cl | -1.290 | -1.267 |
| CSc1ccnc(Cl)c1 + ClCl → ClCSc1ccnc(Cl)c1 + Cl | -1.025 | -1.001 |
| CSc1ccnc(Cl)c1 + O[N+](=O)[O-] → CSc1cc(Cl)nc([N+](=O)[O-])c1 + O | -1.179 | -1.120 |
| CSc1ccnc(Cl)c1 + OO → CS(=O)c1ccnc(Cl)c1 + O | -2.070 | -2.011 |
| CSc1ccnc(Cl)c1 + O[N+](=O)[O-] → CSc1cc(Cl)ncc1[N+](=O)[O-] + O | -0.884 | -0.832 |
| CSc1ccnc(NC(C)=O)c1 + ClCl → CSc1cc(NC(C)=O)ncc1Cl + Cl | -1.219 | -1.184 |
| CSc1ccnc(NC(C)=O)c1 + ClCl → CSc1ccnc(NC(=O)CCl)c1 + Cl | -1.134 | -1.079 |
| CSc1ccnc(NC(C)=O)c1 + OO → CC(=O)Nc1cc(S(C)=O)ccn1 + O | -2.092 | -2.031 |
| CSc1ccnc(NC(C)=O)c1 + O → CC(=O)O + CSc1ccnc(N)c1 | 0.110 | 0.051 |
| CSc1ccnc(NC(C)=O)c1 + O[N+](=O)[O-] → CSc1cc(NC(C)=O)nc([N+](=O)[O-])c1 + O | -1.248 | -1.187 |
| CSc1ccnc(NC(C)=O)c1 + C → CC + CSc1ccnc(NC=O)c1 | 0.386 | 0.381 |
| CSc1ccnc(NC(C)=O)c1 + ClCl → CC(=O)Nc1cc(SCCl)ccn1 + Cl | -1.091 | -1.054 |
| CSc1ccnc(NC(C)=O)c1 + O[N+](=O)[O-] → CSc1cc(NC(C)=O)ncc1[N+](=O)[O-] + O | -0.914 | -0.857 |
| CSc1ccnc(S(C)(=O)=O)c1 + O[N+](=O)[O-] → CSc1ccnc(S(C)(=O)=O)c1[N+](=O)[O-] + O | -0.708 | -0.627 |
| CSc1ccnc(S(C)(=O)=O)c1 + ClCl → CSc1ccnc(S(C)(=O)=O)c1Cl + Cl | -0.884 | -0.861 |
| CSc1ccnc(S(C)(=O)=O)c1 + OO → CS(=O)c1ccnc(S(C)(=O)=O)c1 + O | -2.062 | -2.000 |
| CSc1ccnc(S(C)(=O)=O)c1 + ClCl → CSc1ccnc(S(=O)(=O)CCl)c1 + Cl | -1.010 | -0.974 |
| CSc1ccnc(S(C)(=O)=O)c1 + O[N+](=O)[O-] → CSc1cc([N+](=O)[O-])nc(S(C)(=O)=O)c1 + O | -1.167 | -1.107 |
| CSc1ccnc(S(C)(=O)=O)c1 + ClCl → CS(=O)(=O)c1cc(SCCl)ccn1 + Cl | -1.076 | -1.038 |
| CSc1ccnc(S(C)(=O)=O)c1 + ClCl → CSc1cc(S(C)(=O)=O)ncc1Cl + Cl | -1.042 | -1.028 |
| CSc1ccncc1 + O[N+](=O)[O-] → CSc1ccncc1[N+](=O)[O-] + O | -0.949 | -0.895 |
| CSc1ccncc1 + OO → CS(=O)c1ccncc1 + O | -2.106 | -2.049 |
| CSc1ccncc1 + ClCl → CSc1ccncc1Cl + Cl | -1.119 | -1.102 |
| CSc1ccncc1 + O[N+](=O)[O-] → CSc1ccnc([N+](=O)[O-])c1 + O | -1.262 | -1.202 |
| CSc1ccncc1 + ClCl → ClCSc1ccncc1 + Cl | -1.055 | -1.037 |
| CSc1ccncc1 + ClCl → CSc1ccnc(Cl)c1 + Cl | -1.346 | -1.322 |
| Cc1cc(CO)ccn1 + ClCl → OCc1ccnc(CCl)c1 + Cl | -1.137 | -1.098 |
| Cc1cc(CO)ccn1 + ClCl → Cc1cc(CO)cc(Cl)n1 + Cl | -1.351 | -1.321 |
| Cc1cc(CO)ccn1 + O[N+](=O)[O-] → Cc1nccc(CO)c1[N+](=O)[O-] + O | -1.179 | -1.055 |
| Cc1cc(CO)ccn1 + O[N+](=O)[O-] → Cc1cc(CO)c([N+](=O)[O-])cn1 + O | -1.234 | -1.138 |
| Cc1cc(CO)ccn1 + ClCl → Cc1nccc(CO)c1Cl + Cl | -1.290 | -1.232 |
| Cc1cc(Cc2ccccc2)ccn1 + ClCl → ClCc1cc(Cc2ccccc2)ccn1 + Cl | -1.160 | -1.107 |
| Cc1cc(Cc2ccccc2)ccn1 + O[N+](=O)[O-] → Cc1cc(Cc2ccccc2)c([N+](=O)[O-])cn1 + O | -1.198 | -1.110 |
| Cc1cc(Cc2ccccc2)ccn1 + ClCl → Cc1cc(C(Cl)c2ccccc2)ccn1 + Cl | -1.198 | -1.164 |
| Cc1cc(Cc2ccccc2)ccn1 + ClCl → Cc1cc(Cc2ccc(Cl)cc2)ccn1 + Cl | -1.280 | -1.243 |
| Cc1cc(Cc2ccccc2)ccn1 + ClCl → Cc1cc(Cc2ccccc2Cl)ccn1 + Cl | -1.310 | -1.263 |